Distorted molecules, computed positions (Å) and forces (eV/Å, ±0.009). Atoms in the order of the SMILES, hydrogens last

**O=C(/C=C\Cl)Cc1ccc(F)cc1**

Energy above the relaxed shape: 6.556 eV

atom,x (Å),y (Å),z (Å),Fx (eV/Å),Fy (eV/Å),Fz (eV/Å)
O1,1.420,-1.387,2.642,-2.296,1.816,-4.553
C2,0.850,-1.259,1.471,3.768,-4.071,2.990
C3,-0.091,-2.490,1.197,-1.118,3.181,-1.553
C4,-0.586,-2.740,-0.070,-0.833,-4.150,1.355
Cl5,0.074,-2.522,-1.698,-0.569,0.247,1.332
C6,1.544,-0.355,0.168,-2.566,-2.477,5.681
C7,0.512,0.625,0.011,0.594,-1.092,-7.010
C8,-0.262,1.136,0.917,-2.767,3.956,-4.906
C9,-1.204,2.187,0.380,3.557,-5.172,18.705
C10,-1.299,2.297,-0.756,-5.379,6.654,-18.217
F11,-2.272,3.363,-1.174,1.344,-1.594,0.366
C12,-0.637,1.783,-1.860,0.421,0.401,-2.786
C13,0.272,0.898,-1.489,-1.911,1.555,6.498
H14,-0.704,-2.908,2.055,1.175,0.587,-1.111
H15,-1.316,-3.709,-0.024,1.558,2.600,-0.687
H16,1.846,-1.110,-0.472,0.053,-0.802,-1.958
H17,2.333,0.006,0.698,2.581,1.154,1.162
H18,-0.217,1.111,1.880,0.564,-0.793,5.619
H19,-1.679,2.610,1.206,-1.225,1.249,0.291
H20,-0.659,2.111,-2.982,-0.690,-0.443,2.581
H21,0.856,0.478,-2.125,3.740,-2.805,-3.796

**CC(=O)N/N=C/C=C/C#N**

Energy above the relaxed shape: 0.452 eV

atom,x (Å),y (Å),z (Å),Fx (eV/Å),Fy (eV/Å),Fz (eV/Å)
C1,-1.833,2.055,-1.493,0.492,-2.016,0.467
C2,-2.032,1.842,-0.004,-3.648,3.661,-0.597
O3,-2.936,2.498,0.594,2.214,-1.843,-0.880
N4,-1.251,1.002,0.661,1.134,-0.995,-0.291
N5,-0.301,0.281,0.023,0.677,-0.850,0.555
C6,0.399,-0.563,0.743,-1.389,1.630,-0.389
C7,1.422,-1.321,0.117,-0.064,0.644,-1.876
C8,2.179,-2.162,0.813,0.567,-0.539,-1.262
C9,3.163,-2.954,0.187,3.231,-2.230,-1.806
N10,4.027,-3.620,-0.299,-2.585,1.926,1.405
H11,-0.812,2.321,-1.690,0.445,0.377,-0.133
H12,-1.959,1.084,-2.002,-0.011,0.308,0.160
H13,-2.534,2.740,-1.897,-0.476,0.674,0.065
H14,-1.454,0.911,1.626,-0.031,-0.262,1.102
H15,0.217,-0.641,1.810,0.062,-0.183,0.150
H16,1.567,-1.157,-0.995,-0.153,-0.317,1.549
H17,2.077,-2.369,1.824,-0.463,0.018,1.783

**CO[C@](O)(C=O)C[C@@H]1CO1**

Energy above the relaxed shape: 7.474 eV

atom,x (Å),y (Å),z (Å),Fx (eV/Å),Fy (eV/Å),Fz (eV/Å)
C1,-0.058,-0.236,-2.688,1.757,0.224,1.846
O2,0.245,-0.631,-1.382,-1.688,0.946,4.345
C3,-0.779,-0.056,-0.449,4.451,-1.233,-0.332
O4,-2.019,-0.411,-0.974,0.443,4.894,1.522
C5,-0.406,1.541,-0.465,-7.147,-2.930,-2.212
O6,-1.359,2.215,-0.914,2.602,-0.342,1.086
C7,-0.267,-0.652,1.004,-21.328,1.789,-5.601
C8,0.880,-0.510,1.283,21.874,1.103,5.711
C9,1.281,-0.020,2.768,4.920,-10.288,4.177
O10,1.308,0.763,1.842,-0.143,7.368,-6.638
H11,-0.886,-0.781,-2.953,-2.920,0.450,-1.180
H12,0.191,0.820,-2.705,-0.799,0.020,-1.457
H13,0.653,-0.899,-2.961,3.025,-0.930,-3.405
H14,-2.266,0.624,-1.091,-0.554,-2.776,-0.245
H15,0.535,1.786,-0.159,2.554,1.354,0.756
H16,-0.991,0.030,1.631,1.143,-1.752,-0.315
H17,-0.606,-1.626,0.953,-0.927,-2.128,0.219
H18,1.787,-1.056,0.724,-2.226,1.434,1.342
H19,2.381,-0.616,3.195,-2.621,2.031,-1.294
H20,0.593,-0.274,3.482,-2.417,0.766,1.674

**Cc1ccc(/C=C/[C@H]2C[C@@H]2C=O)cc1**

Energy above the relaxed shape: 0.628 eV

atom,x (Å),y (Å),z (Å),Fx (eV/Å),Fy (eV/Å),Fz (eV/Å)
C1,4.151,-2.840,-1.357,-1.091,-2.667,-0.340
C2,3.030,-1.943,-1.109,-0.084,3.478,0.946
C3,3.236,-0.521,-0.968,2.707,-1.737,-0.714
C4,2.239,0.341,-0.664,-1.388,0.436,0.180
C5,0.902,-0.102,-0.469,0.696,-0.262,0.042
C6,-0.126,0.880,-0.130,2.516,1.862,-0.897
C7,-1.357,0.644,0.204,-2.038,-1.096,0.664
C8,-2.350,1.649,0.512,0.300,1.518,0.427
C9,-3.790,1.436,0.334,-1.632,0.198,-2.067
C10,-3.303,1.419,1.710,0.283,2.376,0.366
C11,-3.584,2.624,2.542,-0.371,1.543,-2.219
O12,-3.778,3.753,2.072,0.387,-1.707,0.558
C13,0.676,-1.479,-0.585,-0.068,0.882,0.085
C14,1.745,-2.323,-0.875,-1.679,-2.681,-0.301
H15,4.491,-3.355,-0.454,-0.100,0.110,0.010
H16,4.977,-2.373,-1.788,1.265,0.886,-0.727
H17,3.794,-3.644,-2.058,0.548,0.571,0.570
H18,4.309,-0.173,-1.114,-1.551,-0.187,0.203
H19,2.454,1.393,-0.584,0.004,0.234,0.065
H20,0.189,1.959,-0.199,-0.211,-1.159,0.063
H21,-1.694,-0.377,0.310,-0.099,-0.284,-0.062
H22,-2.029,2.694,0.426,-0.097,-0.442,0.082
H23,-4.074,0.486,-0.115,-0.062,0.171,0.194
H24,-4.411,2.308,0.001,0.737,-0.934,0.535
H25,-3.198,0.535,2.230,0.130,-1.747,0.862
H26,-3.665,2.488,3.589,0.046,-0.284,1.409
H27,-0.339,-1.869,-0.464,0.517,-0.022,-0.055
H28,1.486,-3.409,-0.971,0.336,0.942,0.120